# Electron affinities of radicals (calculated, gas phase, 298.15 K, from a machine-learned potential, ±0.8 kcal/mol)

radical: anion | electron affinity (kcal/mol)
O=C(CNC(=O)c1nnon1)[C]1CCCC(CNc2cnon2)C1: O=C(NCC(=O)[C-]1CCCC(CNc2cnon2)C1)c1nnon1 | 61.6
O=C(N[CH]C(=O)C1CCCC(CNc2cnon2)C1)c1nnon1: O=C(N[CH-]C(=O)C1CCCC(CNc2cnon2)C1)c1nnon1 | 63.3
O=C(NCC(=O)C1CCCC(C[N]c2cnon2)C1)c1nnon1: O=C(NCC(=O)C1CCCC(C[N-]c2cnon2)C1)c1nnon1 | 71.7
O=C([N]CC(=O)C1CCCC(CNc2cnon2)C1)c1nnon1: O=C([N-]CC(=O)C1CCCC(CNc2cnon2)C1)c1nnon1 | 103.2